## Calculated enthalpies of homolysis (gas phase, 298.15 K, ±0.019 eV)

### O=c1ccn(CF)cc1

bond,radicals formed,enthalpy of homolysis (eV)
C-N,O=C1C=C[N]C=C1 + [CH2]F,3.455
C-H,O=c1ccn([CH]F)cc1 + hydrogen atom ([H]),4.287
C-F,[CH2]n1ccc(=O)cc1 + fluorine atom ([F]),4.653
C-H,O=c1c[c]n(CF)cc1 + hydrogen atom ([H]),4.867
C-H,O=c1[c]cn(CF)cc1 + hydrogen atom ([H]),5.031

### CC(C)C=CC=O

bond,radicals formed,enthalpy of homolysis (eV)
C-C,methyl radical ([CH3]) + C[CH]C=CC=O,3.084
C-H,C[C](C)C=CC=O + hydrogen atom ([H]),3.448
C-H,CC(C)C=C[C]=O + hydrogen atom ([H]),3.915
C-C,[CH]=CC(C)C + formyl radical ([CH]=O),4.259
C-C,isopropyl radical (C[CH]C) + [CH]=CC=O,4.399
C-H,[CH2]C(C)C=CC=O + hydrogen atom ([H]),4.428
C-H,CC(C)[C]=CC=O + hydrogen atom ([H]),4.715
C-H,CC(C)C=[C]C=O + hydrogen atom ([H]),4.889

### Nc1nnsn1

bond,radicals formed,enthalpy of homolysis (eV)
N-H,[NH]c1nnsn1 + hydrogen atom ([H]),4.294
C-N,amino radical ([NH2]) + [c]1nnsn1,4.948